Bonds broken and formed (calculated, isolated molecules, 298.15 K, bond dissociation enthalpies in kJ/mol, ±2 kJ/mol)

CC(C)(C)C1CC(O)C(=O)O1 + CCl -> COC1CC(C(C)(C)C)OC1=O + Cl; broken O-H in CC(C)(C)C1CC(O)C(=O)O1 454.0, C-Cl in CCl 349.7; formed O-C in COC1CC(C(C)(C)C)OC1=O 355.3, H-Cl in Cl 431.1; ΔH 803.7 - 786.4 = 17.3 kJ/mol

CC(=O)NC1CCN(NC(C)=O)C1 + CCl -> C + CC(=O)NN1CCC(Cl)(NC(C)=O)C1; broken H-C in CC(=O)NC1CCN(NC(C)=O)C1 392.9, C-Cl in CCl 349.7; formed H-C in C 438.0, C-Cl in CC(=O)NN1CCC(Cl)(NC(C)=O)C1 328.2; ΔH 742.6 - 766.2 = -23.6 kJ/mol

COc1ccc2ccc(C=O)cc2n1 + C -> CC=O + COc1ccc2ccccc2n1; broken C-C in COc1ccc2ccc(C=O)cc2n1 415.9, C-H in C 438.0; formed C-C in CC=O 353.0, C-H in COc1ccc2ccccc2n1 471.3; ΔH 853.9 - 824.3 = 29.6 kJ/mol

COCNCF + C -> CCF + COCN; broken C-N in COCNCF 385.8, C-H in C 438.0; formed C-C in CCF 388.2, N-H in COCN 428.2; ΔH 823.8 - 816.4 = 7.4 kJ/mol

CC(=O)CC(C[SiH3])OC(C)=O + Cl -> CC(=O)OC(C[SiH3])C(Cl)C(C)=O + [H][H]; broken C-H in CC(=O)CC(C[SiH3])OC(C)=O 391.5, Cl-H in Cl 431.1; formed C-Cl in CC(=O)OC(C[SiH3])C(Cl)C(C)=O 315.2, H-H in [H][H] 435.4; ΔH 822.6 - 750.6 = 72.0 kJ/mol